Proton affinities, calculated (isolated molecules, 298.15 K, ±0.6 kcal/mol)

FC12CCCC1CCC(Oc1ccncn1)C2:

ion formed	atom	proton affinity (kcal/mol)
FC12CCCC1CCC(Oc1cc[nH+]cn1)C2	N	224.7
FC12CCCC1CCC(Oc1ccnc[nH+]1)C2	N	219.5
FC12CCCC1CCC([OH+]c1ccncn1)C2	O	196.2

NC(=O)c1cccnc1C(F)(F)F:

ion formed	atom	proton affinity (kcal/mol)
NC(=O)c1ccc[nH+]c1C(F)(F)F	N	210.7
NC(=[OH+])c1cccnc1C(F)(F)F	O	202.3

CC=C=Cc1ccc(C#N)cc1:

ion formed	atom	proton affinity (kcal/mol)
CC=C=Cc1ccc(C#[NH+])cc1	N	199.6

COCNC(=O)CO:

ion formed	atom	proton affinity (kcal/mol)
COCNC(=[OH+])CO	O	214.4

OCc1cn[nH]c1:

ion formed	atom	proton affinity (kcal/mol)
OCc1c[nH][nH+]c1	N	216.7
[OH2+]Cc1cn[nH]c1	O	191.1

COC(=O)CCCCC(=O)N=[N+]=[N-]:

ion formed	atom	proton affinity (kcal/mol)
COC(=O)CCCCC(=[OH+])N=[N+]=[N-]	O	217.2
COC(=[OH+])CCCCC(=O)N=[N+]=[N-]	O	217.1